# Computed conformers (isolated molecules, atoms numbered as in the SMILES, hydrogens last, from a machine-learned potential, ±0.4 kJ/mol)

## N=C=NCc1ccc([N+](=O)[O-])cc1

conformer: shape | energy above the lowest (kJ/mol)
- 1: C2-N3-C4-C5 -178°; N3-C4-C5-C6 -179°; C7-C8-N9-O10 0° | 0.00
- 2: C2-N3-C4-C5 96°; N3-C4-C5-C6 -120°; C7-C8-N9-O10 2° | 1.57
- 3: C2-N3-C4-C5 80°; N3-C4-C5-C6 -101°; C7-C8-N9-O10 -180° | 1.73
- 4: C2-N3-C4-C5 107°; N3-C4-C5-C6 69°; C7-C8-N9-O10 -2° | 2.44
- 5: C2-N3-C4-C5 101°; N3-C4-C5-C6 80°; C7-C8-N9-O10 -178° | 2.56

## N=C=NCc1ccco1

- 1: C2-N3-C4-C5 -2°; N3-C4-C5-C6 -104° | 0.00
- 2: C2-N3-C4-C5 75°; N3-C4-C5-C6 112° | 1.48
- 3: C2-N3-C4-C5 -117°; N3-C4-C5-C6 3° | 4.14
- 4: C2-N3-C4-C5 109°; N3-C4-C5-C6 -1° | 4.18

## N=C=NCc1ccncc1

- 1: C2-N3-C4-C5 130°; N3-C4-C5-C6 5° | 0.00
- 2: C2-N3-C4-C5 -140°; N3-C4-C5-C6 -1° | 0.07
- 3: C2-N3-C4-C5 -151°; N3-C4-C5-C6 -8° | 0.26
- 4: C2-N3-C4-C5 -163°; N3-C4-C5-C6 -179° | 0.53
- 5: C2-N3-C4-C5 -79°; N3-C4-C5-C6 104° | 2.49

## C=C(C)CN=C=O

- 1: C1-C2-C4-N5 120°; C2-C4-N5-C6 -36° | 0.00
- 2: C1-C2-C4-N5 0°; C2-C4-N5-C6 -180° | 0.82
- 3: C1-C2-C4-N5 126°; C2-C4-N5-C6 -170° | 2.40
- 4: C1-C2-C4-N5 125°; C2-C4-N5-C6 168° | 2.54

## CC(=O)CCN=C=O

- 1: C1-C2-C4-C5 169°; C2-C4-C5-N6 -69°; C4-C5-N6-C7 81° | 0.00
- 2: C1-C2-C4-C5 -175°; C2-C4-C5-N6 179°; C4-C5-N6-C7 -170° | 4.04
- 3: C1-C2-C4-C5 41°; C2-C4-C5-N6 57°; C4-C5-N6-C7 161° | 10.76

## CC(=O)CN=C=O

- 1: C1-C2-C4-N5 178°; C2-C4-N5-C6 2° | 0.00
- 2: C1-C2-C4-N5 5°; C2-C4-N5-C6 147° | 10.89
- 3: C1-C2-C4-N5 13°; C2-C4-N5-C6 94° | 11.27